Calculated enthalpies of isomers (gas phase, 298.15 K)

C17H17N5O2 (±0.3 kcal/mol):

isomer,enthalpy above the lowest of these (kcal/mol)
OCCc1ncc2nc(/N=N/c3ccccn3)ccc2c1CCO,0.0
OCCc1ncc2nc(/N=N\c3ccccn3)ccc2c1CCO,6.5

C8H12O4S (±0.2 kcal/mol):

isomer,enthalpy above the lowest of these (kcal/mol)
CS(=O)(=O)[C@@H]1CCC(=O)[C@@H](C=O)C1,0.0
CS(=O)(=O)[C@@H]1CCC(=O)[C@H](C=O)C1,0.4

C8H12F2O2 (±0.5 kcal/mol):

isomer,enthalpy above the lowest of these (kcal/mol)
O=C1[C@@H](CCO)CC[C@@H]1C(F)F,0.0
CC(C)COC(=O)/C=C/C(F)F,5.4
CC(=O)[C@@H]1[C@@H](CCO)[C@@H]1C(F)F,18.8

C16H20O3 (±0.3 kcal/mol):

isomer,enthalpy above the lowest of these (kcal/mol)
O=C(O[C@@H]1[C@@H](CCO)[C@@H]2CCC[C@@H]21)c1ccccc1,0.0
O=C(O[C@@H]1[C@@H]2CCC[C@@H]2[C@@H]1CCO)c1ccccc1,2.0
O=C(O[C@@H]1[C@@H]2CCC[C@H]2[C@@H]1CCO)c1ccccc1,21.1

C7H5NO3 (±0.5 kcal/mol):

isomer,enthalpy above the lowest of these (kcal/mol)
O=[N+]([O-])CC#Cc1ccco1,0.0
O=[N+]([O-])[C@@H]1C=C1c1ccco1,6.7
O=[N+]([O-])C#CCc1ccco1,16.3

C9H16ClN9O2S2 (±0.3 kcal/mol):

isomer,enthalpy above the lowest of these (kcal/mol)
C=C[C@@]1(/N=C/n2nnnc2Cl)C[C@@H](NN)[C@@H](N)S[C@H]1S(N)(=O)=O,0.0
C=C[C@@]1(/N=C/n2nnnc2Cl)C[C@@H](NN)[C@H](N)S[C@@H]1S(N)(=O)=O,1.6
C=C[C@@]1(/N=C/n2nnnc2Cl)C[C@H](NN)[C@H](N)S[C@@H]1S(N)(=O)=O,1.9
C=C[C@@]1(/N=C/n2nnnc2Cl)C[C@H](NN)[C@@H](N)S[C@H]1S(N)(=O)=O,2.4